Enthalpies of homolysis of COc1nc[nH]n1, calculated (isolated molecules, 298.15 K, machine-learned potential, ±1.8 kJ/mol)

| bond | radicals formed | enthalpy of homolysis (kJ/mol) |
| --- | --- | --- |
| C-O | [CH3] (methyl radical) + [O]c1nc[nH]n1 | 286.5 |
| C-O | C[O] (methoxy radical) + [c]1nc[nH]n1 | 463.0 |
| C-H | [CH2]Oc1nc[nH]n1 + [H] (hydrogen atom) | 414.6 |
| C-H | COc1n[c][nH]n1 + [H] (hydrogen atom) | 494.6 |
| N-H | COC1=N[N]C=N1 + [H] (hydrogen atom) | 410.6 |